**Calculated conformers (isolated molecules, atoms numbered as in the SMILES, hydrogens last, from a machine-learned potential, ±0.4 kJ/mol)**

**C(=C\c1coc2cnccc12)/c1cnncn1**

{"conformer": "1", "shape": "C1-C2-C3-C4 180°; C2-C1-C12-C13 -180°", "relative_energy_kj_per_mol": 0.0}
{"conformer": "2", "shape": "C1-C2-C3-C4 179°; C2-C1-C12-C13 -1°", "relative_energy_kj_per_mol": 4.6}
{"conformer": "3", "shape": "C1-C2-C3-C4 0°; C2-C1-C12-C13 -180°", "relative_energy_kj_per_mol": 6.8}
{"conformer": "4", "shape": "C1-C2-C3-C4 1°; C2-C1-C12-C13 0°", "relative_energy_kj_per_mol": 11.0}

**CC(=O)O[C@@H](C[Si](C)(C)C)C(F)F**

{"conformer": "1", "shape": "C1-C2-O4-C5 177°; C2-O4-C5-C6 116°; O4-C5-C6-Si7 -69°; C5-C6-Si7-C8 -55°; O4-C5-C11-F12 -180°", "relative_energy_kj_per_mol": 0.0}
{"conformer": "2", "shape": "C1-C2-O4-C5 -178°; C2-O4-C5-C6 154°; O4-C5-C6-Si7 -71°; C5-C6-Si7-C8 179°; O4-C5-C11-F12 -67°", "relative_energy_kj_per_mol": 1.1}
{"conformer": "3", "shape": "C1-C2-O4-C5 -178°; C2-O4-C5-C6 84°; O4-C5-C6-Si7 -174°; C5-C6-Si7-C8 40°; O4-C5-C11-F12 -77°", "relative_energy_kj_per_mol": 3.5}
{"conformer": "4", "shape": "C1-C2-O4-C5 -177°; C2-O4-C5-C6 156°; O4-C5-C6-Si7 -173°; C5-C6-Si7-C8 40°; O4-C5-C11-F12 168°", "relative_energy_kj_per_mol": 3.8}
{"conformer": "5", "shape": "C1-C2-O4-C5 -178°; C2-O4-C5-C6 157°; O4-C5-C6-Si7 58°; C5-C6-Si7-C8 87°; O4-C5-C11-F12 -58°", "relative_energy_kj_per_mol": 7.9}